Bonds broken and formed (calculated, gas phase, 298.15 K, bond dissociation enthalpies in kJ/mol, ±2 kJ/mol):

CC1COC(C(C)(C)C)C1 + hydrogen, [H][H] → methane, C + CC(C)(C)C1CCCO1; broken C-C in CC1COC(C(C)(C)C)C1 368.1, H-H in hydrogen, [H][H] 435.4; formed C-H in methane, C 438.0, C-H in CC(C)(C)C1CCCO1 409.8; ΔH 803.5 - 847.8 = -44.3 kJ/mol

CC1COC(C(F)(F)F)C1 + hydrogen peroxide, OO → methanol, CO + OC1COC(C(F)(F)F)C1; broken C-C in CC1COC(C(F)(F)F)C1 371.4, O-O in hydrogen peroxide, OO 209.5; formed C-O in methanol, CO 384.1, C-O in OC1COC(C(F)(F)F)C1 395.7; ΔH 580.9 - 779.8 = -198.9 kJ/mol